Relaxed molecules, computed positions (Å). Atoms in the order of the SMILES, hydrogens last

Br[C@H]1N[C@H]1[C@@H]1CO1

atom,x (Å),y (Å),z (Å)
Br1,-0.287,2.512,-0.556
C2,1.067,1.229,-0.126
N3,0.885,0.465,1.082
C4,0.820,-0.224,-0.214
C5,-0.499,-0.786,-0.607
C6,-1.667,-0.671,0.256
O7,-0.943,-1.904,0.164
H8,2.039,1.623,-0.375
H9,1.769,0.315,1.552
H10,1.673,-0.827,-0.506
H11,-0.650,-0.896,-1.675
H12,-2.651,-0.687,-0.193
H13,-1.559,-0.151,1.198

COC[C@H](Br)CCc1ccc(OC)cc1

atom,x (Å),y (Å),z (Å)
C1,-0.787,-1.810,-2.537
O2,0.523,-1.715,-3.062
C3,0.927,-0.387,-3.307
C4,1.188,0.372,-2.013
Br5,1.674,2.203,-2.507
C6,2.268,-0.258,-1.159
C7,2.386,0.358,0.236
C8,1.091,0.280,0.999
C9,0.610,-0.949,1.469
C10,-0.607,-1.041,2.121
C11,-1.381,0.104,2.324
O12,-2.561,-0.089,2.972
C13,-3.360,1.055,3.195
C14,-0.922,1.334,1.869
C15,0.308,1.406,1.210
H16,-0.845,-1.447,-1.507
H17,-1.056,-2.862,-2.551
H18,-1.495,-1.249,-3.153
H19,1.847,-0.445,-3.887
H20,0.173,0.142,-3.897
H21,0.270,0.496,-1.443
H22,3.223,-0.198,-1.684
H23,2.012,-1.317,-1.072
H24,2.695,1.400,0.150
H25,3.172,-0.167,0.782
H26,1.201,-1.844,1.322
H27,-0.979,-1.988,2.487
H28,-4.250,0.704,3.706
H29,-3.644,1.528,2.253
H30,-2.842,1.782,3.822
H31,-1.497,2.235,2.016
H32,0.655,2.367,0.850

CSCSC(=O)CC1CCC1

atom,x (Å),y (Å),z (Å)
C1,-2.158,1.016,-1.811
S2,-1.970,2.780,-2.106
C3,-1.230,3.268,-0.543
S4,0.410,2.579,-0.227
C5,-0.019,1.285,0.919
O6,-1.136,1.109,1.343
C7,1.146,0.386,1.246
C8,1.145,-0.813,0.308
C9,-0.033,-1.810,0.373
C10,0.985,-2.947,0.133
C11,2.096,-1.990,0.622
H12,-2.793,0.830,-0.948
H13,-1.185,0.551,-1.663
H14,-2.619,0.600,-2.704
H15,-1.134,4.349,-0.568
H16,-1.857,2.972,0.296
H17,2.085,0.936,1.157
H18,1.024,0.051,2.276
H19,1.294,-0.479,-0.721
H20,-0.445,-1.849,1.382
H21,-0.848,-1.686,-0.335
H22,1.093,-3.166,-0.927
H23,0.845,-3.877,0.677
H24,2.247,-2.082,1.698
H25,3.061,-2.013,0.121

C#CC[C@H](CO)Cc1ccc(Cl)cc1

atom,x (Å),y (Å),z (Å)
C1,-2.046,2.308,-1.495
C2,-0.925,1.951,-1.229
C3,0.424,1.484,-0.914
C4,0.656,0.019,-1.311
C5,0.565,-0.163,-2.813
O6,1.578,0.632,-3.415
C7,-0.317,-0.935,-0.610
C8,-0.213,-0.871,0.888
C9,0.855,-1.478,1.550
C10,0.994,-1.388,2.929
C11,0.046,-0.681,3.657
Cl12,0.211,-0.562,5.378
C13,-1.029,-0.071,3.028
C14,-1.150,-0.170,1.646
H15,-3.026,2.645,-1.727
H16,1.149,2.107,-1.438
H17,0.598,1.602,0.155
H18,1.676,-0.234,-1.008
H19,0.706,-1.219,-3.061
H20,-0.427,0.144,-3.159
H21,1.443,0.633,-4.362
H22,-0.111,-1.953,-0.947
H23,-1.336,-0.692,-0.917
H24,1.592,-2.030,0.979
H25,1.822,-1.861,3.437
H26,-1.756,0.473,3.612
H27,-1.980,0.313,1.149

C[Si](C)(C)c1cc([C@H]2CO2)no1

atom,x (Å),y (Å),z (Å)
C1,-0.062,-2.417,1.145
Si2,0.065,-1.744,-0.586
C3,1.635,-2.292,-1.423
C4,-1.420,-2.201,-1.610
C5,0.122,0.126,-0.421
C6,0.090,0.975,0.641
C7,0.201,2.268,0.062
C8,0.208,3.577,0.738
C9,-0.695,3.837,1.861
O10,0.688,3.568,2.085
N11,0.297,2.210,-1.241
O12,0.242,0.859,-1.559
H13,-0.098,-3.508,1.129
H14,0.797,-2.123,1.748
H15,-0.965,-2.063,1.644
H16,1.637,-3.372,-1.581
H17,1.739,-1.809,-2.395
H18,2.509,-2.036,-0.825
H19,-1.368,-1.732,-2.594
H20,-2.345,-1.880,-1.132
H21,-1.470,-3.281,-1.755
H22,0.025,0.728,1.686
H23,0.544,4.409,0.135
H24,-1.006,4.854,2.064
H25,-1.371,3.053,2.180

C#CC(=N)CCl

atom,x (Å),y (Å),z (Å)
C1,-1.730,1.545,0.832
C2,-1.099,0.694,0.257
C3,-0.257,-0.296,-0.366
N4,-0.730,-1.076,-1.251
C5,1.163,-0.258,0.162
Cl6,2.210,-1.471,-0.588
H7,-2.318,2.283,1.318
H8,0.006,-1.705,-1.575
H9,1.158,-0.437,1.235
H10,1.597,0.722,-0.024

O=C(O)/C=C/F

atom,x (Å),y (Å),z (Å)
O1,-0.869,1.401,-0.597
C2,0.039,0.614,-0.680
O3,0.962,0.661,-1.660
C4,0.300,-0.504,0.241
C5,-0.538,-0.689,1.255
F6,-0.367,-1.679,2.124
H7,0.725,1.415,-2.215
H8,1.151,-1.145,0.078
H9,-1.402,-0.074,1.455

C1=CC([C@H]2CO2)C=CN1

atom,x (Å),y (Å),z (Å)
C1,0.828,0.065,-1.918
C2,-0.238,-0.382,-1.244
C3,-0.241,-0.534,0.254
C4,-1.112,0.522,0.896
C5,-2.517,0.267,1.202
O6,-1.528,0.260,2.237
C7,1.171,-0.449,0.776
C8,2.185,0.003,0.032
N9,2.023,0.393,-1.293
H10,0.816,0.199,-2.990
H11,-1.140,-0.610,-1.795
H12,-0.680,-1.497,0.536
H13,-0.798,1.548,0.723
H14,-2.937,-0.705,0.970
H15,-3.218,1.090,1.248
H16,1.355,-0.717,1.806
H17,3.187,0.099,0.422
H18,2.844,0.446,-1.864